Reaction enthalpies from bond strengths (computed, gas phase, 298.15 K, bond dissociation enthalpies in kJ/mol, machine-learned potential, ±1.9 kJ/mol)

O=C(O)CC1OC1Cl + hydrogen, [H][H] -> carboxymethyloxirane, O=C(O)CC1CO1 + hydrogen chloride, Cl
Broken: C-Cl in O=C(O)CC1OC1Cl 373.5, H-H in hydrogen, [H][H] 435.4
Formed: C-H in carboxymethyloxirane, O=C(O)CC1CO1 434.3, Cl-H in hydrogen chloride, Cl 431.1
ΔH = 808.9 - 865.4 = -56.5 kJ/mol

OC1OC1F + hydrogen, [H][H] -> water, O + fluorooxirane, FC1CO1
Broken: O-C in OC1OC1F 445.2, H-H in hydrogen, [H][H] 435.4
Formed: O-H in water, O 496.4, C-H in fluorooxirane, FC1CO1 436.7
ΔH = 880.6 - 933.1 = -52.5 kJ/mol

OC1OC1[SiH3] + ammonia, N -> hydroxylamine, NO + silyloxirane, [SiH3]C1CO1
Broken: O-C in OC1OC1[SiH3] 441.7, N-H in ammonia, N 448.6
Formed: O-N in hydroxylamine, NO 265.9, C-H in silyloxirane, [SiH3]C1CO1 433.8
ΔH = 890.3 - 699.7 = 190.6 kJ/mol

C#CCC(CC=C)=NO + chlorine, ClCl -> C#CCC(=NO)C(Cl)C=C + hydrogen chloride, Cl
Broken: C-H in C#CCC(CC=C)=NO 328.4, Cl-Cl in chlorine, ClCl 242.0
Formed: C-Cl in C#CCC(=NO)C(Cl)C=C 253.2, H-Cl in hydrogen chloride, Cl 431.1
ΔH = 570.4 - 684.3 = -113.9 kJ/mol

C=CCC(=NO)C(C)=O + ammonia, N -> C=CCC(N)=NO + acetaldehyde, CC=O
Broken: C-C in C=CCC(=NO)C(C)=O 379.5, N-H in ammonia, N 448.6
Formed: C-N in C=CCC(N)=NO 440.0, C-H in acetaldehyde, CC=O 372.9
ΔH = 828.1 - 812.9 = 15.2 kJ/mol